Bond lengths and angles, calculated (isolated molecules, atoms numbered as in the SMILES, hydrogens last):

CC(C)[C@H]1[C@@H](/C=N\O)c2ccccc2[C@H]1N

| bond | length (Å) |
| --- | --- |
| C1-C2 | 1.526 |
| C2-C3 | 1.526 |
| C2-C4 | 1.525 |
| C4-C5 | 1.555 |
| C5-C6 | 1.502 |
| C6=N7 | 1.276 |
| N7-O8 | 1.412 |
| C5-C9 | 1.512 |
| C9:C10 | 1.388 |
| C10:C11 | 1.393 |
| C11:C12 | 1.394 |
| C12:C13 | 1.393 |
| C13:C14 | 1.388 |
| C14-C15 | 1.506 |
| C15-N16 | 1.470 |
| C15-C4 | 1.545 |
| C14:C9 | 1.393 |

| angle | value (degrees) |
| --- | --- |
| C1-C2-C3 | 109.8 |
| C1-C2-C4 | 110.7 |
| C3-C2-C4 | 110.6 |
| C2-C4-C5 | 116.0 |
| C2-C4-C15 | 116.2 |
| C5-C4-C15 | 104.9 |
| C4-C5-C6 | 113.2 |
| C4-C5-C9 | 101.6 |
| C6-C5-C9 | 109.7 |
| C5-C6-N7 | 127.6 |
| C6-N7-O8 | 112.1 |
| C5-C9-C10 | 128.6 |
| C5-C9-C14 | 110.8 |
| C10-C9-C14 | 120.7 |

CC(C)[C@H]1[C@H](S(=O)(=O)c2nnc(F)[nH]2)C[C@@H]2CCN[C@]21NCN

| bond | length (Å) |
| --- | --- |
| C1-C2 | 1.525 |
| C2-C3 | 1.526 |
| C2-C4 | 1.538 |
| C4-C5 | 1.563 |
| C5-S6 | 1.810 |
| S6=O7 | 1.426 |
| S6=O8 | 1.441 |
| S6-C9 | 1.762 |
| C9:N10 | 1.309 |
| N10:N11 | 1.382 |
| N11:C12 | 1.300 |
| C12-F13 | 1.310 |
| C12:N14 | 1.343 |
| C5-C15 | 1.557 |
| C15-C16 | 1.515 |
| C16-C17 | 1.520 |
| C17-C18 | 1.556 |
| C18-N19 | 1.492 |
| N19-C20 | 1.454 |
| C20-N21 | 1.474 |
| N21-C22 | 1.453 |
| C22-N23 | 1.468 |
| C20-C4 | 1.538 |
| N14:C9 | 1.364 |
| C20-C16 | 1.522 |

| angle | value (degrees) |
| --- | --- |
| C1-C2-C3 | 110.1 |
| C1-C2-C4 | 116.5 |
| C3-C2-C4 | 110.5 |
| C2-C4-C5 | 112.8 |
| C2-C4-C20 | 119.9 |
| C5-C4-C20 | 101.1 |
| C4-C5-S6 | 113.9 |
| C4-C5-C15 | 109.3 |
| S6-C5-C15 | 114.0 |
| C5-S6-O7 | 107.2 |
| C5-S6-O8 | 109.0 |
| C5-S6-C9 | 107.0 |
| O7-S6-O8 | 120.5 |
| O7-S6-C9 | 107.1 |

CC(C)[C@H]1[C@H]2[C@H](C[C@H]2C#N)N1/C=N\OP(C)C

| bond | length (Å) |
| --- | --- |
| C1-C2 | 1.524 |
| C2-C3 | 1.523 |
| C2-C4 | 1.518 |
| C4-C5 | 1.542 |
| C5-C6 | 1.558 |
| C6-C7 | 1.541 |
| C7-C8 | 1.561 |
| C8-C9 | 1.455 |
| C9#N10 | 1.157 |
| C6-N11 | 1.470 |
| N11-C12 | 1.365 |
| C12=N13 | 1.284 |
| N13-O14 | 1.434 |
| O14-P15 | 1.659 |
| P15-C16 | 1.826 |
| P15-C17 | 1.827 |
| N11-C4 | 1.484 |
| C8-C5 | 1.551 |

| angle | value (degrees) |
| --- | --- |
| C1-C2-C3 | 111.1 |
| C1-C2-C4 | 109.6 |
| C3-C2-C4 | 110.7 |
| C2-C4-C5 | 115.8 |
| C2-C4-N11 | 114.3 |
| C5-C4-N11 | 89.2 |
| C4-C5-C6 | 88.0 |
| C4-C5-C8 | 115.6 |
| C6-C5-C8 | 89.6 |
| C5-C6-C7 | 90.4 |
| C5-C6-N11 | 89.1 |
| C7-C6-N11 | 114.1 |
| C6-C7-C8 | 89.8 |
| C7-C8-C9 | 117.4 |

CC(C)[C@H]1[C@@H]2C[C@H](NO)N[C@@H]21

| bond | length (Å) |
| --- | --- |
| C1-C2 | 1.524 |
| C2-C3 | 1.524 |
| C2-C4 | 1.508 |
| C4-C5 | 1.509 |
| C5-C6 | 1.514 |
| C6-C7 | 1.542 |
| C7-N8 | 1.454 |
| N8-O9 | 1.423 |
| C7-N10 | 1.479 |
| N10-C11 | 1.454 |
| C11-C4 | 1.495 |
| C11-C5 | 1.506 |

| angle | value (degrees) |
| --- | --- |
| C1-C2-C3 | 111.1 |
| C1-C2-C4 | 110.7 |
| C3-C2-C4 | 110.7 |
| C2-C4-C5 | 119.0 |
| C2-C4-C11 | 119.2 |
| C5-C4-C11 | 60.2 |
| C4-C5-C6 | 117.0 |
| C4-C5-C11 | 59.5 |
| C6-C5-C11 | 106.8 |
| C5-C6-C7 | 106.5 |
| C6-C7-N8 | 111.4 |
| C6-C7-N10 | 106.6 |
| N8-C7-N10 | 111.9 |
| C7-N8-O9 | 108.5 |

CC(C)[C@H]1C[C@H](Br)[C@H]2CCC[C@]12C#N

| bond | length (Å) |
| --- | --- |
| C1-C2 | 1.524 |
| C2-C3 | 1.525 |
| C2-C4 | 1.525 |
| C4-C5 | 1.560 |
| C5-C6 | 1.548 |
| C6-Br7 | 1.947 |
| C6-C8 | 1.508 |
| C8-C9 | 1.515 |
| C9-C10 | 1.558 |
| C10-C11 | 1.556 |
| C11-C12 | 1.533 |
| C12-C13 | 1.472 |
| C13#N14 | 1.157 |
| C12-C4 | 1.541 |
| C12-C8 | 1.536 |

| angle | value (degrees) |
| --- | --- |
| C1-C2-C3 | 110.2 |
| C1-C2-C4 | 111.6 |
| C3-C2-C4 | 110.3 |
| C2-C4-C5 | 113.4 |
| C2-C4-C12 | 117.5 |
| C5-C4-C12 | 102.4 |
| C4-C5-C6 | 106.9 |
| C5-C6-Br7 | 113.1 |
| C5-C6-C8 | 103.6 |
| Br7-C6-C8 | 112.4 |
| C6-C8-C9 | 126.7 |
| C6-C8-C12 | 102.7 |
| C9-C8-C12 | 104.5 |
| C8-C9-C10 | 102.4 |

CC(C)[C@H]1C[C@H](Br)[C@H]2CCC[C@@]12C#N

| bond | length (Å) |
| --- | --- |
| C1-C2 | 1.526 |
| C2-C3 | 1.527 |
| C2-C4 | 1.528 |
| C4-C5 | 1.530 |
| C5-C6 | 1.520 |
| C6-Br7 | 1.961 |
| C6-C8 | 1.527 |
| C8-C9 | 1.539 |
| C9-C10 | 1.525 |
| C10-C11 | 1.523 |
| C11-C12 | 1.547 |
| C12-C13 | 1.463 |
| C13#N14 | 1.158 |
| C12-C4 | 1.555 |
| C12-C8 | 1.576 |

| angle | value (degrees) |
| --- | --- |
| C1-C2-C3 | 109.7 |
| C1-C2-C4 | 111.7 |
| C3-C2-C4 | 110.3 |
| C2-C4-C5 | 115.2 |
| C2-C4-C12 | 116.5 |
| C5-C4-C12 | 102.3 |
| C4-C5-C6 | 104.1 |
| C5-C6-Br7 | 109.6 |
| C5-C6-C8 | 105.0 |
| Br7-C6-C8 | 111.0 |
| C6-C8-C9 | 113.0 |
| C6-C8-C12 | 105.4 |
| C9-C8-C12 | 105.5 |
| C8-C9-C10 | 104.3 |